Conformers, calculated (isolated molecules, atoms numbered as in the SMILES, hydrogens last, ±0.4 kJ/mol)

**CC(=O)CC#CCC(=O)O**

| conformer | shape | energy above the lowest (kJ/mol) |
| --- | --- | --- |
| 1 | C1-C2-C4-C5 -38°; C6-C7-C8-O9 -1°; C7-C8-O10-H18 180° | 0.00 |
| 2 | C1-C2-C4-C5 176°; C6-C7-C8-O9 -178°; C7-C8-O10-H18 -1°; hydrogen bond O10-H···O3 2.09 Å | 0.14 |
| 3 | C1-C2-C4-C5 -38°; C6-C7-C8-O9 139°; C7-C8-O10-H18 -177° | 4.49 |
| 4 | C1-C2-C4-C5 45°; C6-C7-C8-O9 143°; C7-C8-O10-H18 -178° | 4.83 |

18
CC(=O)CC#CCC(=O)O conformer 1, 0.00 kJ/mol
C 0.45 -1.41 1.81
C -0.98 -1.08 2.15
O -1.39 -1.05 3.29
C -1.93 -0.80 0.99
C -1.31 -0.06 -0.10
C -0.72 0.54 -0.96
C 0.04 1.27 -1.97
C 1.52 1.29 -1.66
O 2.06 0.80 -0.71
O 2.19 1.94 -2.63
H 0.47 -2.21 1.07
H 0.97 -1.72 2.71
H 0.93 -0.55 1.36
H -2.28 -1.77 0.63
H -2.79 -0.27 1.39
H -0.09 0.84 -2.96
H -0.29 2.31 -2.04
H 3.12 1.93 -2.38

18
CC(=O)CC#CCC(=O)O conformer 2, 0.14 kJ/mol
C -1.54 -0.96 2.72
C -0.82 -0.45 1.51
O -1.01 0.66 1.06
C 0.18 -1.41 0.86
C 0.73 -0.84 -0.35
C 1.08 -0.21 -1.31
C 1.38 0.70 -2.41
C 0.62 2.03 -2.34
O 0.76 2.85 -3.21
O -0.18 2.24 -1.30
H -0.84 -1.40 3.43
H -2.23 -1.76 2.41
H -2.10 -0.16 3.18
H 0.95 -1.63 1.60
H -0.34 -2.36 0.67
H 2.44 0.95 -2.45
H 1.13 0.25 -3.37
H -0.21 1.49 -0.68

18
CC(=O)CC#CCC(=O)O conformer 3, 4.49 kJ/mol
C -0.38 -2.16 -0.55
C 0.97 -2.00 -1.18
O 1.33 -2.65 -2.13
C 1.92 -0.98 -0.55
C 1.26 0.23 -0.08
C 0.65 1.20 0.28
C -0.11 2.37 0.73
C -1.53 2.04 1.14
O -2.09 2.51 2.09
O -2.13 1.19 0.28
H -0.90 -2.99 -1.01
H -0.28 -2.31 0.53
H -0.96 -1.24 -0.67
H 2.41 -1.48 0.29
H 2.69 -0.75 -1.28
H -0.18 3.10 -0.08
H 0.36 2.85 1.58
H -3.03 1.08 0.61

18
CC(=O)CC#CCC(=O)O conformer 4, 4.83 kJ/mol
C 0.44 0.23 2.26
C 1.08 -1.08 1.92
O 2.12 -1.46 2.41
C 0.34 -1.98 0.93
C -0.15 -1.25 -0.23
C -0.53 -0.58 -1.16
C -0.95 0.26 -2.28
C -0.42 1.68 -2.22
O -0.06 2.31 -3.17
O -0.43 2.18 -0.97
H 1.03 0.73 3.02
H 0.36 0.85 1.37
H -0.58 0.06 2.62
H 1.02 -2.78 0.63
H -0.50 -2.44 1.46
H -2.04 0.33 -2.31
H -0.63 -0.16 -3.23
H -0.11 3.08 -1.04

**CC(=O)CC#CCN**

| conformer | shape | energy above the lowest (kJ/mol) |
| --- | --- | --- |
| 1 | C1-C2-C4-C5 -40°; C6-C7-N8-H16 -58° | 0.00 |
| 2 | C1-C2-C4-C5 -51°; C6-C7-N8-H16 58° | 0.14 |
| 3 | C1-C2-C4-C5 180°; C6-C7-N8-H16 58° | 2.82 |
| 4 | C1-C2-C4-C5 38°; C6-C7-N8-H16 178° | 3.80 |
| 5 | C1-C2-C4-C5 -180°; C6-C7-N8-H16 58° | 4.34 |

17
CC(=O)CC#CCN conformer 1, 0.00 kJ/mol
C -1.80 1.52 -0.62
C -1.03 1.07 -1.83
O -0.89 1.76 -2.81
C -0.44 -0.34 -1.80
C 0.12 -0.73 -0.51
C 0.59 -1.04 0.56
C 1.20 -1.39 1.85
N 2.24 -0.48 2.32
H -1.10 1.68 0.21
H -2.32 2.44 -0.84
H -2.49 0.75 -0.29
H 0.29 -0.41 -2.60
H -1.26 -1.02 -2.05
H 0.42 -1.44 2.61
H 1.63 -2.39 1.78
H 2.98 -0.42 1.63
H 1.86 0.46 2.40

17
CC(=O)CC#CCN conformer 2, 0.14 kJ/mol
C 0.74 -2.41 0.41
C -0.59 -2.01 0.99
O -0.97 -2.41 2.07
C -1.47 -1.08 0.16
C -0.77 0.10 -0.32
C -0.17 1.09 -0.69
C 0.54 2.31 -1.10
N 0.86 3.24 -0.02
H 1.35 -1.52 0.23
H 0.58 -2.88 -0.56
H 1.25 -3.09 1.08
H -1.83 -1.66 -0.70
H -2.33 -0.81 0.76
H -0.06 2.83 -1.84
H 1.47 2.03 -1.59
H 1.41 2.76 0.68
H 0.00 3.52 0.44

17
CC(=O)CC#CCN conformer 3, 2.82 kJ/mol
C 0.42 -2.96 1.46
C 0.44 -1.55 0.93
O 1.26 -0.74 1.28
C -0.66 -1.22 -0.07
C -0.63 0.15 -0.56
C -0.58 1.29 -0.95
C -0.44 2.69 -1.36
N 0.68 3.40 -0.73
H 0.51 -3.67 0.63
H -0.52 -3.16 1.95
H 1.24 -3.10 2.15
H -0.58 -1.93 -0.90
H -1.62 -1.44 0.41
H -1.35 3.23 -1.13
H -0.31 2.74 -2.44
H 1.54 2.91 -0.95
H 0.59 3.34 0.27

17
CC(=O)CC#CCN conformer 4, 3.80 kJ/mol
C -0.38 1.23 -1.98
C -0.98 2.00 -0.84
O -1.07 3.21 -0.84
C -1.54 1.20 0.33
C -0.74 0.03 0.68
C -0.04 -0.92 0.93
C 0.84 -2.05 1.24
N 2.19 -1.80 0.74
H -0.17 1.90 -2.81
H -1.05 0.43 -2.30
H 0.54 0.75 -1.65
H -2.54 0.87 0.04
H -1.65 1.88 1.18
H 0.45 -2.95 0.75
H 0.79 -2.23 2.32
H 2.79 -2.57 0.99
H 2.57 -0.97 1.18

**CC(=O)NCC#CCC(N)=O**

| conformer | shape | energy above the lowest (kJ/mol) |
| --- | --- | --- |
| 1 | C1-C2-N4-C5 175°; C2-N4-C5-C6 -62°; C7-C8-C9-N10 0°; C8-C9-N10-H20 0°; hydrogen bond N10-H···O3 2.13 Å | 0.00 |
| 2 | C1-C2-N4-C5 180°; C2-N4-C5-C6 -165°; C7-C8-C9-N10 0°; C8-C9-N10-H20 -180° | 13.85 |
| 3 | C1-C2-N4-C5 -178°; C2-N4-C5-C6 160°; C7-C8-C9-N10 -4°; C8-C9-N10-H20 4° | 14.38 |

**CC(=O)NCC#CCC=O**

| conformer | shape | energy above the lowest (kJ/mol) |
| --- | --- | --- |
| 1 | C1-C2-N4-C5 -177°; C2-N4-C5-C6 174°; C7-C8-C9-O10 0° | 0.00 |
| 2 | C1-C2-N4-C5 179°; C2-N4-C5-C6 172°; C7-C8-C9-O10 136° | 0.97 |
| 3 | C1-C2-N4-C5 -180°; C2-N4-C5-C6 -177°; C7-C8-C9-O10 140° | 1.08 |
| 4 | C1-C2-N4-C5 172°; C2-N4-C5-C6 -96°; C7-C8-C9-O10 -133° | 1.36 |
| 5 | C1-C2-N4-C5 -172°; C2-N4-C5-C6 99°; C7-C8-C9-O10 -139° | 1.89 |

19
CC(=O)NCC#CCC=O conformer 1, 0.00 kJ/mol
C 3.48 0.11 -0.79
C 2.41 1.13 -0.50
O 2.61 2.33 -0.57
N 1.19 0.64 -0.16
C 0.09 1.55 0.08
C -1.13 0.77 0.29
C -2.09 0.06 0.44
C -3.22 -0.85 0.63
C -2.82 -2.31 0.58
O -1.70 -2.71 0.41
H 3.24 -0.88 -0.39
H 4.42 0.45 -0.38
H 3.59 0.03 -1.87
H 1.03 -0.35 -0.11
H 0.29 2.17 0.95
H -0.02 2.22 -0.77
H -3.98 -0.69 -0.13
H -3.71 -0.68 1.59
H -3.66 -3.01 0.72

19
CC(=O)NCC#CCC=O conformer 2, 0.97 kJ/mol
C 2.10 0.31 3.01
C 2.08 0.83 1.59
O 3.01 1.45 1.10
N 0.96 0.56 0.88
C 0.84 1.04 -0.49
C -0.36 0.49 -1.11
C -1.37 0.05 -1.61
C -2.56 -0.55 -2.20
C -2.57 -2.05 -2.02
O -3.55 -2.67 -1.68
H 1.27 -0.36 3.22
H 2.06 1.17 3.68
H 3.04 -0.20 3.18
H 0.19 0.08 1.29
H 0.80 2.13 -0.51
H 1.73 0.75 -1.05
H -2.58 -0.34 -3.28
H -3.47 -0.14 -1.77
H -1.61 -2.56 -2.22

19
CC(=O)NCC#CCC=O conformer 3, 1.08 kJ/mol
C 2.09 1.61 2.72
C 0.75 1.77 2.04
O -0.01 2.69 2.30
N 0.44 0.83 1.12
C -0.83 0.91 0.41
C -0.99 -0.24 -0.48
C -1.11 -1.21 -1.19
C -1.25 -2.34 -2.10
C -0.73 -2.02 -3.48
O -0.10 -2.80 -4.15
H 2.71 2.47 2.46
H 2.60 0.70 2.44
H 1.93 1.63 3.80
H 1.06 0.07 0.91
H -1.64 0.94 1.13
H -0.88 1.83 -0.16
H -0.74 -3.23 -1.73
H -2.31 -2.59 -2.20
H -0.98 -1.01 -3.86

19
CC(=O)NCC#CCC=O conformer 4, 1.36 kJ/mol
C 3.29 -0.34 0.29
C 2.08 0.19 1.01
O 1.76 -0.18 2.12
N 1.36 1.13 0.33
C 0.08 1.60 0.83
C -1.06 0.90 0.23
C -1.99 0.33 -0.29
C -3.07 -0.43 -0.90
C -2.62 -1.85 -1.21
O -2.82 -2.39 -2.27
H 3.07 -1.36 -0.05
H 3.57 0.26 -0.57
H 4.11 -0.39 0.99
H 1.57 1.28 -0.64
H 0.09 1.42 1.90
H -0.01 2.67 0.66
H -3.91 -0.50 -0.20
H -3.43 0.03 -1.82
H -2.09 -2.36 -0.39

**CC(=O)NCC#CCCO**

| conformer | shape | energy above the lowest (kJ/mol) |
| --- | --- | --- |
| 1 | C1-C2-N4-C5 171°; C2-N4-C5-C6 -60°; C7-C8-C9-O10 -59°; C8-C9-O10-H21 74°; hydrogen bond O10-H···O3 2.07 Å | 0.00 |
| 2 | C1-C2-N4-C5 -177°; C2-N4-C5-C6 -173°; C7-C8-C9-O10 -60°; C8-C9-O10-H21 59° | 7.26 |
| 3 | C1-C2-N4-C5 179°; C2-N4-C5-C6 180°; C7-C8-C9-O10 -61°; C8-C9-O10-H21 58° | 7.88 |
| 4 | C1-C2-N4-C5 179°; C2-N4-C5-C6 172°; C7-C8-C9-O10 179°; C8-C9-O10-H21 180° | 11.87 |
| 5 | C1-C2-N4-C5 177°; C2-N4-C5-C6 -167°; C7-C8-C9-O10 -179°; C8-C9-O10-H21 -179° | 12.10 |

**CC(=O)NCC#CCN(C)C**

| conformer | shape | energy above the lowest (kJ/mol) |
| --- | --- | --- |
| 1 | C1-C2-N4-C5 -179°; C2-N4-C5-C6 165°; C7-C8-N9-C10 -62° | 0.00 |
| 2 | C1-C2-N4-C5 178°; C2-N4-C5-C6 -164°; C7-C8-N9-C10 -62° | 0.22 |
| 3 | C1-C2-N4-C5 -180°; C2-N4-C5-C6 -178°; C7-C8-N9-C10 -62° | 0.62 |
| 4 | C1-C2-N4-C5 -180°; C2-N4-C5-C6 179°; C7-C8-N9-C10 -62° | 0.79 |
| 5 | C1-C2-N4-C5 172°; C2-N4-C5-C6 -105°; C7-C8-N9-C10 62° | 1.08 |